Bond lengths and angles, computed (isolated molecules, atoms numbered as in the SMILES, hydrogens last)

CC(=O)NCC(=O)/C=C(/O)c1ccc(C)cc1

{"bond": "C1-C2", "length_angstrom": 1.508}
{"bond": "C2=O3", "length_angstrom": 1.221}
{"bond": "C2-N4", "length_angstrom": 1.353}
{"bond": "N4-C5", "length_angstrom": 1.432}
{"bond": "C5-C6", "length_angstrom": 1.517}
{"bond": "C6=O7", "length_angstrom": 1.220}
{"bond": "C6-C8", "length_angstrom": 1.460}
{"bond": "C8=C9", "length_angstrom": 1.349}
{"bond": "C9-O10", "length_angstrom": 1.357}
{"bond": "C9-C11", "length_angstrom": 1.475}
{"bond": "C11:C12", "length_angstrom": 1.396}
{"bond": "C12:C13", "length_angstrom": 1.390}
{"bond": "C13:C14", "length_angstrom": 1.392}
{"bond": "C14-C15", "length_angstrom": 1.502}
{"bond": "C14:C16", "length_angstrom": 1.397}
{"bond": "C16:C17", "length_angstrom": 1.385}
{"bond": "C17:C11", "length_angstrom": 1.395}

{"angle": "C1-C2-O3", "value_degrees": 122.3}
{"angle": "C1-C2-N4", "value_degrees": 115.8}
{"angle": "O3-C2-N4", "value_degrees": 121.9}
{"angle": "C2-N4-C5", "value_degrees": 121.3}
{"angle": "N4-C5-C6", "value_degrees": 109.6}
{"angle": "C5-C6-O7", "value_degrees": 120.2}
{"angle": "C5-C6-C8", "value_degrees": 113.7}
{"angle": "O7-C6-C8", "value_degrees": 126.1}
{"angle": "C6-C8-C9", "value_degrees": 126.7}
{"angle": "C8-C9-O10", "value_degrees": 116.5}
{"angle": "C8-C9-C11", "value_degrees": 128.5}
{"angle": "O10-C9-C11", "value_degrees": 115.0}
{"angle": "C9-C11-C12", "value_degrees": 119.2}
{"angle": "C9-C11-C17", "value_degrees": 121.6}

CC(=O)NCC(=O)/C=C(/O)c1ccccc1

{"bond": "C1-C2", "length_angstrom": 1.508}
{"bond": "C2=O3", "length_angstrom": 1.221}
{"bond": "C2-N4", "length_angstrom": 1.353}
{"bond": "N4-C5", "length_angstrom": 1.432}
{"bond": "C5-C6", "length_angstrom": 1.516}
{"bond": "C6=O7", "length_angstrom": 1.220}
{"bond": "C6-C8", "length_angstrom": 1.461}
{"bond": "C8=C9", "length_angstrom": 1.348}
{"bond": "C9-O10", "length_angstrom": 1.356}
{"bond": "C9-C11", "length_angstrom": 1.477}
{"bond": "C11:C12", "length_angstrom": 1.397}
{"bond": "C12:C13", "length_angstrom": 1.390}
{"bond": "C13:C14", "length_angstrom": 1.390}
{"bond": "C14:C15", "length_angstrom": 1.392}
{"bond": "C15:C16", "length_angstrom": 1.387}
{"bond": "C16:C11", "length_angstrom": 1.394}

{"angle": "C1-C2-O3", "value_degrees": 122.3}
{"angle": "C1-C2-N4", "value_degrees": 115.9}
{"angle": "O3-C2-N4", "value_degrees": 121.8}
{"angle": "C2-N4-C5", "value_degrees": 121.2}
{"angle": "N4-C5-C6", "value_degrees": 109.6}
{"angle": "C5-C6-O7", "value_degrees": 120.2}
{"angle": "C5-C6-C8", "value_degrees": 114.0}
{"angle": "O7-C6-C8", "value_degrees": 125.8}
{"angle": "C6-C8-C9", "value_degrees": 126.0}
{"angle": "C8-C9-O10", "value_degrees": 117.0}
{"angle": "C8-C9-C11", "value_degrees": 128.1}
{"angle": "O10-C9-C11", "value_degrees": 114.9}
{"angle": "C9-C11-C12", "value_degrees": 119.1}
{"angle": "C9-C11-C16", "value_degrees": 121.1}

CC(=O)O/C(O)=C/C(=O)CC1CCC1

{"bond": "C1-C2", "length_angstrom": 1.496}
{"bond": "C2=O3", "length_angstrom": 1.194}
{"bond": "C2-O4", "length_angstrom": 1.377}
{"bond": "O4-C5", "length_angstrom": 1.357}
{"bond": "C5-O6", "length_angstrom": 1.303}
{"bond": "C5=C7", "length_angstrom": 1.366}
{"bond": "C7-C8", "length_angstrom": 1.438}
{"bond": "C8=O9", "length_angstrom": 1.246}
{"bond": "C8-C10", "length_angstrom": 1.503}
{"bond": "C10-C11", "length_angstrom": 1.522}
{"bond": "C11-C12", "length_angstrom": 1.544}
{"bond": "C12-C13", "length_angstrom": 1.544}
{"bond": "C13-C14", "length_angstrom": 1.544}
{"bond": "C14-C11", "length_angstrom": 1.546}

{"angle": "C1-C2-O3", "value_degrees": 126.5}
{"angle": "C1-C2-O4", "value_degrees": 108.5}
{"angle": "O3-C2-O4", "value_degrees": 125.0}
{"angle": "C2-O4-C5", "value_degrees": 124.4}
{"angle": "O4-C5-O6", "value_degrees": 108.7}
{"angle": "O4-C5-C7", "value_degrees": 127.9}
{"angle": "O6-C5-C7", "value_degrees": 123.4}
{"angle": "C5-C7-C8", "value_degrees": 117.6}
{"angle": "C7-C8-O9", "value_degrees": 122.5}
{"angle": "C7-C8-C10", "value_degrees": 118.4}
{"angle": "O9-C8-C10", "value_degrees": 119.0}
{"angle": "C8-C10-C11", "value_degrees": 109.6}
{"angle": "C10-C11-C12", "value_degrees": 118.8}
{"angle": "C10-C11-C14", "value_degrees": 119.5}

CC(=O)O/C(O)=C\C(=O)CC1CCC1

{"bond": "C1-C2", "length_angstrom": 1.489}
{"bond": "C2=O3", "length_angstrom": 1.189}
{"bond": "C2-O4", "length_angstrom": 1.402}
{"bond": "O4-C5", "length_angstrom": 1.356}
{"bond": "C5-O6", "length_angstrom": 1.338}
{"bond": "C5=C7", "length_angstrom": 1.342}
{"bond": "C7-C8", "length_angstrom": 1.462}
{"bond": "C8=O9", "length_angstrom": 1.222}
{"bond": "C8-C10", "length_angstrom": 1.514}
{"bond": "C10-C11", "length_angstrom": 1.508}
{"bond": "C11-C12", "length_angstrom": 1.545}
{"bond": "C12-C13", "length_angstrom": 1.545}
{"bond": "C13-C14", "length_angstrom": 1.545}
{"bond": "C14-C11", "length_angstrom": 1.544}

{"angle": "C1-C2-O3", "value_degrees": 128.4}
{"angle": "C1-C2-O4", "value_degrees": 109.5}
{"angle": "O3-C2-O4", "value_degrees": 122.0}
{"angle": "C2-O4-C5", "value_degrees": 117.5}
{"angle": "O4-C5-O6", "value_degrees": 113.0}
{"angle": "O4-C5-C7", "value_degrees": 125.1}
{"angle": "O6-C5-C7", "value_degrees": 121.8}
{"angle": "C5-C7-C8", "value_degrees": 123.7}
{"angle": "C7-C8-O9", "value_degrees": 123.7}
{"angle": "C7-C8-C10", "value_degrees": 115.2}
{"angle": "O9-C8-C10", "value_degrees": 121.1}
{"angle": "C8-C10-C11", "value_degrees": 113.5}
{"angle": "C10-C11-C12", "value_degrees": 118.4}
{"angle": "C10-C11-C14", "value_degrees": 118.9}